Reaction thermochemistry (calculated, isolated molecules, 298.15 K, from a machine-learned potential, ±0.6 kcal/mol)

reaction                                                                             reaction enthalpy (kcal/mol)
Brc1c[nH]cn1 + Cl ⇌ Clc1c[nH]cn1 + Br                                                0.9
Brc1c[nH]cn1 + ClCl ⇌ Clc1nc(Br)c[nH]1 + Cl                                          -26.7
Brc1c[nH]cn1 + ClCl ⇌ Clc1[nH]cnc1Br + Cl                                            -25.2
Brc1c[nH]cn1 + O[N+](=O)[O-] ⇌ O=[N+]([O-])c1[nH]cnc1Br + O                          -25.3
Brc1c[nH]cn1 + O[N+](=O)[O-] ⇌ O=[N+]([O-])c1nc(Br)c[nH]1 + O                        -25.1
Brc1nc(-c2ccccc2)c[nH]1 + O[N+](=O)[O-] ⇌ O=[N+]([O-])c1[nH]c(Br)nc1-c1ccccc1 + O    -25.2
Brc1nc(-c2ccccc2)c[nH]1 + ClCl ⇌ Clc1ccccc1-c1c[nH]c(Br)n1 + Cl                      -28.6
Brc1nc(-c2ccccc2)c[nH]1 + O[N+](=O)[O-] ⇌ O=[N+]([O-])c1ccc(-c2c[nH]c(Br)n2)cc1 + O  -31.2
Brc1nc(-c2ccccc2)c[nH]1 + Cl ⇌ Clc1nc(-c2ccccc2)c[nH]1 + Br                          0.8
Brc1nc(-c2ccccc2)c[nH]1 + ClCl ⇌ Clc1[nH]c(Br)nc1-c1ccccc1 + Cl                      -25.2
Brc1nc(Cc2ccccc2)c[nH]1 + ClCl ⇌ Clc1ccccc1Cc1c[nH]c(Br)n1 + Cl                      -29.5
Brc1nc(Cc2ccccc2)c[nH]1 + ClCl ⇌ Clc1ccc(Cc2c[nH]c(Br)n2)cc1 + Cl                    -28.8
Brc1nc(Cc2ccccc2)c[nH]1 + Cl ⇌ Clc1nc(Cc2ccccc2)c[nH]1 + Br                          1.7
Brc1nc(Cc2ccccc2)c[nH]1 + O[N+](=O)[O-] ⇌ O=[N+]([O-])c1cccc(Cc2c[nH]c(Br)n2)c1 + O  -30.6
Brc1nc(Cc2ccccc2)c[nH]1 + C ⇌ Cc1c[nH]c(Br)n1 + Cc1ccccc1                            3.1
Brc1nc(Cc2ccccc2)c[nH]1 + O[N+](=O)[O-] ⇌ O=[N+]([O-])c1ccccc1Cc1c[nH]c(Br)n1 + O    -29.0
Brc1nc(Cc2ccccc2)c[nH]1 + ClCl ⇌ ClC(c1ccccc1)c1c[nH]c(Br)n1 + Cl                    -27.6
Brc1ncc[nH]1 + ClCl ⇌ Clc1c[nH]c(Br)n1 + Cl                                          -26.9
Brc1ncc[nH]1 + O[N+](=O)[O-] ⇌ O=[N+]([O-])c1c[nH]c(Br)n1 + O                        -26.7
Brc1ncc[nH]1 + ClCl ⇌ Clc1cnc(Br)[nH]1 + Cl                                          -25.4
Brc1ncc[nH]1 + O[N+](=O)[O-] ⇌ O=[N+]([O-])c1cnc(Br)[nH]1 + O                        -26.7
Brc1ncc[nH]1 + Cl ⇌ Clc1ncc[nH]1 + Br                                                0.7
C#Cc1c[nH]c(Br)n1 + Cl ⇌ C#Cc1c[nH]c(Cl)n1 + Br                                      0.8
C#Cc1c[nH]c(Br)n1 + O[N+](=O)[O-] ⇌ C#Cc1nc(Br)[nH]c1[N+](=O)[O-] + O                -24.8
C#Cc1c[nH]c(Br)n1 + [H][H] ⇌ C=Cc1c[nH]c(Br)n1                                       -43.8
C#Cc1c[nH]c(Br)n1 + ClCl ⇌ C#Cc1nc(Br)[nH]c1Cl + Cl                                  -25.3
C#Cc1c[nH]c(Br)n1 + C ⇌ C#C + Cc1c[nH]c(Br)n1                                        5.4
C#Cc1c[nH]c(C(=O)OC)n1 + O ⇌ C#Cc1c[nH]c(C(=O)O)n1 + CO                              3.2
C#Cc1c[nH]c(C(=O)OC)n1 + ClCl ⇌ C#Cc1nc(C(=O)OC)[nH]c1Cl + Cl                        -25.4
C#Cc1c[nH]c(C(=O)OC)n1 + [H][H] ⇌ C=Cc1c[nH]c(C(=O)OC)n1                             -43.6
C#Cc1c[nH]c(C(=O)OC)n1 + C ⇌ C#Cc1c[nH]c(C)n1 + COC=O                                6.9
C#Cc1c[nH]c(C(=O)OC)n1 + ClCl ⇌ C#Cc1c[nH]c(C(=O)OCCl)n1 + Cl                        -27.5
C#Cc1c[nH]c(C(=O)OC)n1 + O[N+](=O)[O-] ⇌ C#Cc1nc(C(=O)OC)[nH]c1[N+](=O)[O-] + O      -23.9
C#Cc1c[nH]c(C(=O)OC)n1 + C ⇌ C#C + COC(=O)c1nc(C)c[nH]1                              5.5
C#Cc1c[nH]c(C)n1 + [H][H] ⇌ C=Cc1c[nH]c(C)n1                                         -43.1
C#Cc1c[nH]c(C)n1 + ClCl ⇌ C#Cc1c[nH]c(CCl)n1 + Cl                                    -26.3
C#Cc1c[nH]c(C)n1 + C ⇌ C#C + Cc1c[nH]c(C)n1                                          6.5
C#Cc1c[nH]c(C)n1 + O[N+](=O)[O-] ⇌ C#Cc1nc(C)[nH]c1[N+](=O)[O-] + O                  -26.9
C#Cc1c[nH]c(C)n1 + ClCl ⇌ C#Cc1nc(C)[nH]c1Cl + Cl                                    -25.9
C#Cc1c[nH]c(C2CC2)n1 + C ⇌ C#C + Cc1c[nH]c(C2CC2)n1                                  6.5
C#Cc1c[nH]c(C2CC2)n1 + ClCl ⇌ C#Cc1nc(C2CC2)[nH]c1Cl + Cl                            -25.9
C#Cc1c[nH]c(C2CC2)n1 + ClCl ⇌ C#Cc1c[nH]c(C2CC2Cl)n1 + Cl                            -28.2
C#Cc1c[nH]c(C2CC2)n1 + O[N+](=O)[O-] ⇌ C#Cc1nc(C2CC2)[nH]c1[N+](=O)[O-] + O          -27.3
C#Cc1c[nH]c(C2CC2)n1 + [H][H] ⇌ C#Cc1c[nH]c(CCC)n1                                   -35.3
C#Cc1c[nH]c(C2CC2)n1 + ClCl ⇌ C#Cc1c[nH]c(C2(Cl)CC2)n1 + Cl                          -29.2
C#Cc1c[nH]c(C2CC2)n1 + [H][H] ⇌ C#Cc1c[nH]c(C(C)C)n1                                 -36.3
C#Cc1c[nH]c(C2CC2)n1 + [H][H] ⇌ C=Cc1c[nH]c(C2CC2)n1                                 -43.2
C#Cc1c[nH]c(CC)n1 + C ⇌ C#C + CCc1nc(C)c[nH]1                                        6.4
C#Cc1c[nH]c(CC)n1 + O[N+](=O)[O-] ⇌ C#Cc1nc(CC)[nH]c1[N+](=O)[O-] + O                -27.1
C#Cc1c[nH]c(CC)n1 + [H][H] ⇌ C=Cc1c[nH]c(CC)n1                                       -43.1
C#Cc1c[nH]c(CC)n1 + ClCl ⇌ C#Cc1c[nH]c(C(C)Cl)n1 + Cl                                -30.5
C#Cc1c[nH]c(CC)n1 + ClCl ⇌ C#Cc1nc(CC)[nH]c1Cl + Cl                                  -25.9
C#Cc1c[nH]c(CC)n1 + ClCl ⇌ C#Cc1c[nH]c(CCCl)n1 + Cl                                  -29.8
C#Cc1c[nH]c(CN)n1 + C ⇌ C#Cc1c[nH]c(C)n1 + CN                                        5.8
C#Cc1c[nH]c(CN)n1 + C ⇌ C#C + Cc1c[nH]c(CN)n1                                        6.7
C#Cc1c[nH]c(CN)n1 + [H][H] ⇌ C=Cc1c[nH]c(CN)n1                                       -43.0
C#Cc1c[nH]c(CN)n1 + O[N+](=O)[O-] ⇌ C#Cc1nc(CN)[nH]c1[N+](=O)[O-] + O                -26.7
C#Cc1c[nH]c(CN)n1 + ClCl ⇌ C#Cc1nc(CN)[nH]c1Cl + Cl                                  -25.9
C#Cc1c[nH]c(CN)n1 + ClCl ⇌ C#Cc1c[nH]c(C(N)Cl)n1 + Cl                                -31.7
C#Cc1c[nH]c(CO)n1 + C ⇌ C#Cc1c[nH]c(C)n1 + CO                                        4.8
C#Cc1c[nH]c(CO)n1 + ClCl ⇌ C#Cc1c[nH]c(C(O)Cl)n1 + Cl                                -32.9
C#Cc1c[nH]c(CO)n1 + O[N+](=O)[O-] ⇌ C#Cc1nc(CO)[nH]c1[N+](=O)[O-] + O                -26.4
C#Cc1c[nH]c(CO)n1 + C ⇌ C#C + Cc1c[nH]c(CO)n1                                        6.3
C#Cc1c[nH]c(CO)n1 + [H][H] ⇌ C=Cc1c[nH]c(CO)n1                                       -43.2
C#Cc1c[nH]c(CO)n1 ⇌ C#Cc1c[nH]c(C=O)n1 + [H][H]                                      14.7
C#Cc1c[nH]c(CO)n1 + ClCl ⇌ C#Cc1nc(CO)[nH]c1Cl + Cl                                  -25.7
C#Cc1c[nH]c(F)n1 + ClCl ⇌ C#Cc1nc(F)[nH]c1Cl + Cl                                    -25.1
C#Cc1c[nH]c(F)n1 + [H][H] ⇌ C=Cc1c[nH]c(F)n1                                         -44.0
C#Cc1c[nH]c(F)n1 + O[N+](=O)[O-] ⇌ C#Cc1nc(F)[nH]c1[N+](=O)[O-] + O                  -25.1
C#Cc1c[nH]c(F)n1 + C ⇌ C#C + Cc1c[nH]c(F)n1                                          5.4